**Conformers, computed (isolated molecules, atoms numbered as in the SMILES, hydrogens last, machine-learned potential, ±0.004 eV)**

COC/C=N\C(=O)CC1CCC1:

| conformer | shape | relative energy (eV) |
| --- | --- | --- |
| 1 | C1-O2-C3-C4 94°; O2-C3-C4-N5 4°; C4-N5-C6-O7 -96°; N5-C6-C8-C9 -177°; C6-C8-C9-C10 70° | 0.000 |
| 2 | C1-O2-C3-C4 -177°; O2-C3-C4-N5 -159°; C4-N5-C6-O7 -71°; N5-C6-C8-C9 -171°; C6-C8-C9-C10 173° | 0.058 |
| 3 | C1-O2-C3-C4 177°; O2-C3-C4-N5 159°; C4-N5-C6-O7 67°; N5-C6-C8-C9 -176°; C6-C8-C9-C10 70° | 0.070 |
| 4 | C1-O2-C3-C4 73°; O2-C3-C4-N5 -145°; C4-N5-C6-O7 -70°; N5-C6-C8-C9 -165°; C6-C8-C9-C10 70° | 0.076 |
| 5 | C1-O2-C3-C4 72°; O2-C3-C4-N5 -150°; C4-N5-C6-O7 -66°; N5-C6-C8-C9 -78°; C6-C8-C9-C10 -71° | 0.096 |

CO[C@](N)(O)CCl:

| conformer | shape | relative energy (eV) |
| --- | --- | --- |
| 1 | C1-O2-C3-N4 69°; O2-C3-N4-H11 167°; O2-C3-O5-H13 93°; O2-C3-C6-Cl7 -171° | 0.000 |
| 2 | C1-O2-C3-N4 -179°; O2-C3-N4-H11 47°; O2-C3-O5-H13 73°; O2-C3-C6-Cl7 -56° | 0.011 |
| 3 | C1-O2-C3-N4 172°; O2-C3-N4-H11 38°; O2-C3-O5-H13 80°; O2-C3-C6-Cl7 -168° | 0.042 |
| 4 | C1-O2-C3-N4 59°; O2-C3-N4-H11 67°; O2-C3-O5-H13 -67°; O2-C3-C6-Cl7 -179° | 0.075 |
| 5 | C1-O2-C3-N4 -56°; O2-C3-N4-H11 169°; O2-C3-O5-H13 -35°; O2-C3-C6-Cl7 177° | 0.095 |